## Reaction enthalpies from bond strengths, computed (isolated molecules, 298.15 K, bond dissociation enthalpies in kcal/mol, machine-learned potential, ±0.5 kcal/mol)

CC(C#N)CN(C)C + ClCl → CN(C)CC(C)(Cl)C#N + Cl
Broken: C-H in CC(C#N)CN(C)C 89.4, Cl-Cl in ClCl 57.8
Formed: C-Cl in CN(C)CC(C)(Cl)C#N 70.4, H-Cl in Cl 103.0
ΔH = 147.2 - 173.4 = -26.2 kcal/mol